## Calculated conformers (gas phase, atoms numbered as in the SMILES, hydrogens last, from a machine-learned potential, ±0.004 eV)

### CC(=O)/C=C\C(=O)CC(=O)O

conformer: shape | ΔE (eV)
- 1: C1-C2-C4-C5 177°; C4-C5-C6-O7 -102°; C5-C6-C8-C9 65°; C6-C8-C9-O10 -10°; C8-C9-O11-H19 180° | 0.000
- 2: C1-C2-C4-C5 -178°; C4-C5-C6-O7 -107°; C5-C6-C8-C9 -155°; C6-C8-C9-O10 157°; C8-C9-O11-H19 7°; hydrogen bond O11-H···O7 1.78 Å | 0.013
- 3: C1-C2-C4-C5 134°; C4-C5-C6-O7 176°; C5-C6-C8-C9 -65°; C6-C8-C9-O10 25°; C8-C9-O11-H19 -178° | 0.020
- 4: C1-C2-C4-C5 146°; C4-C5-C6-O7 146°; C5-C6-C8-C9 -45°; C6-C8-C9-O10 76°; C8-C9-O11-H19 179° | 0.038
- 5: C1-C2-C4-C5 -178°; C4-C5-C6-O7 105°; C5-C6-C8-C9 -9°; C6-C8-C9-O10 -35°; C8-C9-O11-H19 177° | 0.059

### CC(=O)CC[C@H](Br)C1CC1

- 1: C1-C2-C4-C5 175°; C2-C4-C5-C6 -66°; C4-C5-C6-Br7 -65°; C5-C6-C8-C9 -88° | 0.000
- 2: C1-C2-C4-C5 -172°; C2-C4-C5-C6 64°; C4-C5-C6-Br7 176°; C5-C6-C8-C9 -95° | 0.054
- 3: C1-C2-C4-C5 -180°; C2-C4-C5-C6 -176°; C4-C5-C6-Br7 -63°; C5-C6-C8-C9 -157° | 0.058
- 4: C1-C2-C4-C5 -162°; C2-C4-C5-C6 86°; C4-C5-C6-Br7 68°; C5-C6-C8-C9 -154° | 0.085
- 5: C1-C2-C4-C5 -161°; C2-C4-C5-C6 83°; C4-C5-C6-Br7 69°; C5-C6-C8-C9 164° | 0.085

### C[P@](C1CCOCC1)[C@@H](CS)C(=O)CC(=O)O

- 1: C1-P2-C3-C4 68°; C1-P2-C9-C10 -76°; P2-C9-C10-S11 -179°; C9-C10-S11-H33 60°; P2-C9-C12-O13 89°; P2 on C3 equatorial; hydrogen bond O17-H···O13 1.78 Å | 0.000
- 2: C1-P2-C3-C4 67°; C1-P2-C9-C10 -79°; P2-C9-C10-S11 -61°; C9-C10-S11-H33 -148°; P2-C9-C12-O13 -85°; P2 on C3 equatorial | 0.140
- 3: C1-P2-C3-C4 71°; C1-P2-C9-C10 38°; P2-C9-C10-S11 -158°; C9-C10-S11-H33 -164°; P2-C9-C12-O13 -100°; P2 on C3 equatorial; hydrogen bond O17-H···O13 1.75 Å | 0.192
- 4: C1-P2-C3-C4 80°; C1-P2-C9-C10 -90°; P2-C9-C10-S11 74°; C9-C10-S11-H33 172°; P2-C9-C12-O13 14°; P2 on C3 equatorial | 0.221

### CCOc1cscc1NC

- 1: C1-C2-O3-C4 179°; C2-O3-C4-C5 0°; C7-C8-N9-C10 -18° | 0.000
- 2: C1-C2-O3-C4 -79°; C2-O3-C4-C5 -3°; C7-C8-N9-C10 -18° | 0.048
- 3: C1-C2-O3-C4 -176°; C2-O3-C4-C5 -99°; C7-C8-N9-C10 -15° | 0.102
- 4: C1-C2-O3-C4 -77°; C2-O3-C4-C5 101°; C7-C8-N9-C10 16° | 0.112

### CC(=O)Nc1c(C=O)cnnc1B(O)O

- 1: C1-C2-N4-C5 -167°; C2-N4-C5-C6 -45°; C5-C6-C7-O8 168°; N11-C12-B13-O14 2°; C12-B13-O14-H22 0°; hydrogen bond N4-H···O15 1.98 Å; hydrogen bond O14-H···N11 2.18 Å | 0.000
- 2: C1-C2-N4-C5 -168°; C2-N4-C5-C6 -45°; C5-C6-C7-O8 167°; N11-C12-B13-O14 2°; C12-B13-O14-H22 0°; hydrogen bond N4-H···O15 1.98 Å; hydrogen bond O14-H···N11 2.18 Å | 0.002
- 3: C1-C2-N4-C5 1°; C2-N4-C5-C6 -49°; C5-C6-C7-O8 167°; N11-C12-B13-O14 3°; C12-B13-O14-H22 0°; hydrogen bond N4-H···O15 2.04 Å; hydrogen bond O14-H···N11 2.20 Å | 0.224
- 4: C1-C2-N4-C5 -177°; C2-N4-C5-C6 -39°; C5-C6-C7-O8 -47°; N11-C12-B13-O14 -168°; C12-B13-O14-H22 179°; hydrogen bond N4-H···O14 1.96 Å | 0.504

### C=C[C@H](N/C=C/[SiH3])c1ccc(C(F)(F)F)cc1

- 1: C1-C2-C3-N4 119°; C2-C3-N4-C5 157°; C3-N4-C5-C6 12°; C2-C3-C8-C9 96°; C10-C11-C12-F13 -118° | 0.000
- 2: C1-C2-C3-N4 122°; C2-C3-N4-C5 168°; C3-N4-C5-C6 -4°; C2-C3-C8-C9 -84°; C10-C11-C12-F13 -153° | 0.004
- 3: C1-C2-C3-N4 5°; C2-C3-N4-C5 83°; C3-N4-C5-C6 -16°; C2-C3-C8-C9 -134°; C10-C11-C12-F13 74° | 0.011
- 4: C1-C2-C3-N4 -133°; C2-C3-N4-C5 79°; C3-N4-C5-C6 -13°; C2-C3-C8-C9 -113°; C10-C11-C12-F13 26° | 0.056
- 5: C1-C2-C3-N4 -119°; C2-C3-N4-C5 174°; C3-N4-C5-C6 -153°; C2-C3-C8-C9 86°; C10-C11-C12-F13 148° | 0.056